Electron affinities of radicals, calculated (gas phase, 298.15 K, machine-learned potential, ±2 kJ/mol)

{"radical": "CN(C)C(F)C[CH]C(=O)O", "anion": "CN(C)C(F)C[CH-]C(=O)O", "electron_affinity_kj_per_mol": 181.6}
{"radical": "CN(C)C(F)[CH]C(=O)O", "anion": "CN(C)C(F)[CH-]C(=O)O", "electron_affinity_kj_per_mol": 215.1}
{"radical": "CN(C)C(F)CCC([O])=O", "anion": "CN(C)C(F)CCC(=O)[O-]", "electron_affinity_kj_per_mol": 340.2}
{"radical": "CN(C)C(F)CC([O])=O", "anion": "CN(C)C(F)CC(=O)[O-]", "electron_affinity_kj_per_mol": 348.3}